Dissociation curves (calculated, isolated molecules, molecules kept rigid in the shapes that they have in contact, zero with the same shapes far apart, ±0.4 kJ/mol)

C=CCS and O=c1cccc[nH]1, S···H

| distance (Å) | energy (kJ/mol) |
| --- | --- |
| 2.04 | -22.6 |
| 2.24 | -35.3 |
| 2.44 | -38.2 |
| 2.64 | -36.5 |
| 2.84 | -33.0 |
| 3.14 | -26.9 |
| 3.44 | -21.3 |
| 3.94 | -14.2 |
| 4.44 | -9.4 |
| 5.44 | -4.2 |
| 6.44 | -2.0 |
| 8.44 | -0.7 |

FC/C=C/CBr and Oc1ccccc1, Br···H

| distance (Å) | energy (kJ/mol) |
| --- | --- |
| 2.26 | -19.9 |
| 2.46 | -30.2 |
| 2.66 | -32.6 |
| 2.86 | -31.2 |
| 3.06 | -28.2 |
| 3.36 | -23.0 |
| 3.66 | -18.3 |
| 4.16 | -12.1 |
| 4.66 | -7.9 |
| 5.66 | -3.4 |
| 6.66 | -1.5 |
| 8.66 | -0.4 |